Heats of reaction, computed (isolated molecules, 298.15 K, from a machine-learned potential, ±0.7 kcal/mol)

reaction: type; heat of reaction (kcal/mol)
COC(=O)C1CCCCC1C + FC(F)F ⇌ COC(=O)C1CCCCC1C(F)(F)F + C: reverse of the exchange of groups with methane; -8.1
COC(=O)C1C(Cl)CCCC1C(F)(F)F + Cl ⇌ COC(=O)C1CCCCC1C(F)(F)F + ClCl: reverse of the chlorination of a saturated carbon; 30.7
CO + O=C(O)C1CCCCC1C(F)(F)F ⇌ COC(=O)C1CCCCC1C(F)(F)F + O: reverse of the hydrolysis of the C(=O)-O bond; -5.5
COC(=O)C1CCC(Cl)CC1C(F)(F)F + Cl ⇌ COC(=O)C1CCCCC1C(F)(F)F + ClCl: reverse of the chlorination of a saturated carbon; 31.0
CC1CCCCC1C(F)(F)F + COC=O ⇌ COC(=O)C1CCCCC1C(F)(F)F + C: reverse of the exchange of groups with methane; -9.2
CCNC(=O)OCCl + FC(F)F ⇌ O=C(NCC(F)(F)F)OCCl + C: reverse of the exchange of groups with methane; -8.1
O=C(NCC(F)(F)F)OC(Cl)Cl + Cl ⇌ O=C(NCC(F)(F)F)OCCl + ClCl: reverse of the chlorination of a saturated carbon; 25.3
NCC(F)(F)F + O=C(O)OCCl ⇌ O=C(NCC(F)(F)F)OCCl + O: reverse of the hydrolysis of the C(=O)-N bond; -6.5
O=C(O)NCC(F)(F)F + OCCl ⇌ O=C(NCC(F)(F)F)OCCl + O: reverse of the hydrolysis of the C(=O)-O bond; -0.3
O=C(NCC(F)(F)F)OCO + Cl ⇌ O=C(NCC(F)(F)F)OCCl + O: reverse of the exchange of chlorine for hydroxyl; 3.2
O=C(NC(Cl)C(F)(F)F)OCCl + Cl ⇌ O=C(NCC(F)(F)F)OCCl + ClCl: reverse of the chlorination of a saturated carbon; 23.9
CC(F)(F)F + CNC(=O)OCCl ⇌ O=C(NCC(F)(F)F)OCCl + C: reverse of the exchange of groups with methane; -1.6